Reaction thermochemistry (calculated, isolated molecules, 298.15 K, ±2 kJ/mol):

reaction	type	ΔH (kJ/mol)	ΔG (kJ/mol)	log10 K
CC(Cl)c1cc(F)[nH]n1 ⇌ C=Cc1cc(F)[nH]n1 + hydrogen chloride (Cl)	reverse of the addition of hydrogen chloride to the C=C bond	57.1	13.0	-2.3
Fc1cc(C2CC=CCC2)n[nH]1 ⇌ C=Cc1cc(F)[nH]n1 + 1,3-butadiene (C=CC=C)	reverse of the Diels-Alder reaction with 1,3-butadiene	156.7	96.0	-16.8
O=C(C1CCC1)C1CC1Cl + hydrogen chloride (Cl) ⇌ O=C(C1CCC1)C1CC1 + chlorine (ClCl)	reverse of the chlorination of a saturated carbon	116.1	113.4	-19.9
CCCC(=O)C1CCC1 ⇌ O=C(C1CCC1)C1CC1 + hydrogen ([H][H])	reverse of the opening of the three-membered ring with hydrogen	141.6	108.7	-19.0
CC(=O)NCCN + methanethiol (CS) ⇌ NCCNC(=O)CS + methane (C)	reverse of the exchange of groups with methane	-9.7	1.9	-0.3
ethylamine (CCN) + CNC(=O)CS ⇌ NCCNC(=O)CS + methane (C)	reverse of the exchange of groups with methane	-21.2	-9.0	1.6
NC1CC(O)CO1 + 2 water (O) ⇌ O=[N+]([O-])C1CC(O)CO1 + 3 hydrogen ([H][H])	reverse of the reduction of the nitro group with hydrogen	449.0	433.6	-76.0
O=C1COC([N+](=O)[O-])C1 + hydrogen ([H][H]) ⇌ O=[N+]([O-])C1CC(O)CO1	reverse of the loss of hydrogen from the alcohol	-74.3	-36.9	6.5
CCCC[N+](=O)[O-] + ethanol (CCO) ⇌ O=[N+]([O-])CCCCCO + methane (C)	reverse of the exchange of groups with methane	-11.1	0.2	-0.0
O=[N+]([O-])CCCC(Cl)CO + hydrogen chloride (Cl) ⇌ O=[N+]([O-])CCCCCO + chlorine (ClCl)	reverse of the chlorination of a saturated carbon	135.4	133.4	-23.4
ethane (CC) + CC#CCC(C)C ⇌ CC#CCC(C)(C)C + methane (C)	reverse of the exchange of groups with methane	-23.4	-17.7	3.1
CC(C)(C)CC#CCCl + hydrogen chloride (Cl) ⇌ CC#CCC(C)(C)C + chlorine (ClCl)	reverse of the chlorination of a saturated carbon	103.1	99.0	-17.3